# Calculated bond strengths (gas phase, 298.15 K, from a machine-learned potential, ±2 kJ/mol)

## CC(C)n1cccc1P(C)CN(C)C

bond	radicals formed	bond dissociation enthalpy (kJ/mol)
C-C	methyl radical, [CH3] + C[CH]n1cccc1P(C)CN(C)C	352
C-N	isopropyl radical, C[CH]C + CN(C)CP(C)C1=CC=C[N]1	326
C-P	CC(C)n1[c]ccc1 + C[P]CN(C)C	402
C-P	CC(C)n1cccc1[P]CN(C)C + methyl radical, [CH3]	293
C-P	C[P]c1cccn1C(C)C + [CH2]N(C)C	245
C-N	[CH2]P(C)c1cccn1C(C)C + C[N]C	311
C-N	C[N]CP(C)c1cccn1C(C)C + methyl radical, [CH3]	318
C-H	[CH2]C(C)n1cccc1P(C)CN(C)C + hydrogen atom, [H]	427
C-H	C[C](C)n1cccc1P(C)CN(C)C + hydrogen atom, [H]	403
C-H	CC(C)n1[c]ccc1P(C)CN(C)C + hydrogen atom, [H]	497
C-H	CC(C)n1c[c]cc1P(C)CN(C)C + hydrogen atom, [H]	497
C-H	CC(C)n1cc[c]c1P(C)CN(C)C + hydrogen atom, [H]	495
C-H	[CH2]P(CN(C)C)c1cccn1C(C)C + hydrogen atom, [H]	406
C-H	CC(C)n1cccc1P(C)[CH]N(C)C + hydrogen atom, [H]	372
C-H	[CH2]N(C)CP(C)c1cccn1C(C)C + hydrogen atom, [H]	386

## CC(C)n1ccnn1

bond	radicals formed	bond dissociation enthalpy (kJ/mol)
C-C	methyl radical, [CH3] + C[CH]n1ccnn1	352
C-N	isopropyl radical, C[CH]C + C1=CN=N[N]1	403
C-H	[CH2]C(C)n1ccnn1 + hydrogen atom, [H]	428
C-H	C[C](C)n1ccnn1 + hydrogen atom, [H]	387
C-H	CC(C)n1[c]cnn1 + hydrogen atom, [H]	504
C-H	CC(C)n1c[c]nn1 + hydrogen atom, [H]	499